# Conformers of CC[C@H]1C[C@@H](CO)CO1 (computed, gas phase, atoms numbered as in the SMILES, hydrogens last, from a machine-learned potential, ±0.1 kcal/mol)

{"conformer": "1", "shape": "C1-C2-C3-C4 68°; C4-C5-C6-O7 52°; C5-C6-O7-H21 35°; hydrogen bond O7-H···O9 2.06 Å", "delta_e_kcal_per_mol": 0.00}
{"conformer": "2", "shape": "C1-C2-C3-C4 -179°; C4-C5-C6-O7 -178°; C5-C6-O7-H21 -174°", "delta_e_kcal_per_mol": 0.79}
{"conformer": "3", "shape": "C1-C2-C3-C4 -65°; C4-C5-C6-O7 53°; C5-C6-O7-H21 32°; hydrogen bond O7-H···O9 2.14 Å", "delta_e_kcal_per_mol": 1.00}
{"conformer": "4", "shape": "C1-C2-C3-C4 -62°; C4-C5-C6-O7 -179°; C5-C6-O7-H21 -172°", "delta_e_kcal_per_mol": 1.49}
{"conformer": "5", "shape": "C1-C2-C3-C4 -180°; C4-C5-C6-O7 177°; C5-C6-O7-H21 -180°", "delta_e_kcal_per_mol": 1.92}